# Geometry (calculated, gas phase, Å, at the energy minimum)

47
C15H28O2SSi
H -2.002 -2.337 3.670
H 0.078 -1.120 -5.843
C 0.852 0.815 0.572
H 1.538 1.597 0.915
H -0.883 2.871 -2.417
H 0.870 1.017 4.750
H 1.416 -1.952 2.245
H 0.177 -1.336 -1.620
H 0.692 2.275 3.417
C -1.129 -0.530 -3.221
H 1.392 -1.279 4.717
C -1.786 -1.308 3.377
O -1.752 -0.584 -1.181
H -2.253 -1.133 2.408
C 0.471 -0.193 -5.430
S -0.821 0.674 -4.515
H -0.082 -1.893 1.300
H -2.817 0.680 -2.482
C 0.331 -2.057 2.296
H -1.054 -1.525 -3.656
H 0.104 -3.084 2.583
C 1.998 1.407 -2.211
H -3.227 -1.053 -2.616
H 1.329 -0.397 -4.793
H 1.413 -0.122 0.637
C 0.008 0.351 2.924
C -0.713 2.603 -1.375
H -0.134 -0.811 5.479
C -0.364 0.766 1.517
H 1.701 1.606 -3.241
H -0.818 1.759 1.550
C 2.871 0.207 -2.147
H -2.245 -0.640 4.106
H 0.769 0.460 -6.248
H 0.106 -2.470 4.934
H 2.505 2.275 -1.787
H -1.119 0.099 1.103
H 3.587 0.171 -1.306
O 2.806 -0.727 -2.918
C -0.268 -1.091 3.326
Si 0.404 1.122 -1.220
C -2.426 -0.340 -2.433
H -1.676 2.395 -0.907
H -0.274 3.462 -0.865
C -0.437 -0.458 -1.840
C 0.312 -1.426 4.697
C 0.551 1.253 3.747
SMILES: C=C(CC[Si@@](C)(CC=O)[C@H]1OC[C@H]1SC)C(C)(C)C

33
C10H20N2O
H -1.282 2.936 0.522
H -1.507 -0.934 -1.946
H -0.298 -2.392 -0.559
C 1.272 -1.185 1.125
C 0.390 0.011 1.475
H 0.095 3.122 -0.567
H 0.980 0.919 1.346
N 2.988 -2.163 2.554
H 0.770 -2.101 1.456
H -3.146 0.537 -1.745
H -1.043 1.777 -2.288
H 2.392 -2.960 2.657
H 2.005 -0.425 -0.756
C -0.509 -0.556 -1.673
H -3.237 1.386 -0.200
C -2.866 1.451 -1.223
C 2.594 -1.059 1.861
H 3.851 -2.123 3.063
H -3.377 2.283 -1.707
C -1.352 1.672 -1.244
C 1.567 -1.347 -0.373
O 3.281 -0.056 1.807
H -1.476 -0.770 0.672
H 2.318 -2.133 -0.484
N -0.568 0.546 -0.730
H -1.491 0.922 1.100
C -0.877 0.150 0.639
C -0.980 2.960 -0.525
C 0.322 -1.734 -1.171
H -1.484 3.809 -0.989
H 0.118 -0.058 2.533
H 0.609 -2.323 -2.044
H -0.058 -0.164 -2.588
SMILES: CC(C)N1CCC[C@@H](C(N)=O)CC1

42
C12H24BNO3Si
H -0.817 3.416 -0.277
H -2.845 -1.077 0.663
O 0.837 -0.652 3.613
H 1.780 1.735 2.633
H 0.770 3.787 -0.937
N -0.858 -3.041 -3.040
H -1.335 -2.337 -0.728
H -0.251 2.594 -1.732
H 0.762 -1.790 -2.925
H 0.329 2.722 2.477
H 1.863 3.304 1.837
B 1.212 -0.924 2.324
C -0.462 -1.766 -1.053
H 0.810 -2.998 0.239
H -2.789 -0.639 -1.771
H 3.064 -0.945 2.888
C 2.454 1.131 -0.537
H -0.224 0.253 -1.765
H 2.979 0.372 0.043
O 2.548 -1.063 2.087
C 0.658 -1.953 -0.031
H -3.760 0.418 0.492
H -0.701 -1.596 1.558
O -0.359 -3.296 -4.331
C 0.184 -1.093 1.141
H -1.685 0.464 2.195
C -0.351 0.214 0.460
C -2.281 0.048 -1.092
H 1.603 -1.572 -0.425
C -0.118 -2.202 -2.432
C 1.245 2.414 1.969
H -1.811 1.762 1.024
Si 0.866 1.657 0.299
H -0.990 -3.931 -4.673
H -2.429 1.063 -1.469
C -0.785 -0.260 -0.978
H -0.111 -0.574 3.719
C -2.778 -0.032 0.349
H 2.270 0.732 -1.536
C 0.058 2.978 -0.758
H 3.117 1.992 -0.646
C -1.671 0.682 1.125
SMILES: C[Si](C)(C)[C@@]12CCC[C@@H]1[C@@H](/C=N/O)C[C@H]2B(O)O

42
C12H24BNO3Si
C 2.338 0.208 -2.207
H 0.120 0.535 2.710
Si -1.541 -0.721 -0.312
C -1.453 -2.567 0.001
H 0.182 1.620 -1.760
O 4.098 -0.791 -1.320
H 1.390 -1.436 3.255
H 1.124 -1.352 -0.594
C 1.280 -0.458 0.016
H 0.683 -2.345 1.923
H 1.293 2.765 -1.032
O -1.876 2.748 1.695
H 2.866 -1.583 1.029
H -0.560 -0.741 -2.606
H 4.851 -1.269 -1.674
C -0.099 -0.333 2.077
H -3.981 -0.758 -0.049
H -1.441 2.340 2.444
C 0.849 1.777 -0.911
H -1.060 -0.730 2.410
H -1.527 -2.802 1.064
B -1.243 2.493 0.507
C 2.089 -0.856 1.255
H 2.793 1.033 -0.330
H -2.592 3.523 -0.424
C -1.509 -0.436 -2.161
H -1.686 0.611 -2.408
H -0.533 -3.013 -0.380
H 2.577 0.032 1.668
H 0.745 1.968 1.206
C 0.075 1.637 0.397
C -0.077 0.095 0.581
H -3.411 0.901 0.070
H 1.742 0.460 -3.077
H -2.297 -1.027 -2.632
H -2.289 -3.058 -0.502
O -1.798 3.020 -0.621
N 3.372 -0.485 -2.487
C -3.188 -0.126 0.356
C 1.031 -1.357 2.230
H -3.240 -0.190 1.443
C 1.905 0.668 -0.851
SMILES: C[Si](C)(C)[C@@]12CCC[C@@H]1[C@@H](/C=N\O)C[C@H]2B(O)O

42
C12H24BNO3Si
C -2.030 -1.201 -0.827
H -1.266 -0.130 2.732
H 1.938 3.009 -0.292
H -2.740 -0.763 -0.121
H -1.355 3.403 0.097
H -2.359 -2.219 -1.035
H 3.779 0.145 0.322
N -1.007 -3.623 2.122
C -0.214 0.358 -0.430
C 2.026 2.371 -1.171
C -0.735 0.958 0.920
H 0.016 -1.795 -0.885
H -1.671 -5.212 2.836
O -2.097 -4.399 2.560
H 1.369 -0.174 -3.169
H 2.543 0.563 1.509
H -0.452 1.224 -2.473
H -1.416 -0.893 -2.860
H 1.945 -1.498 -2.156
H -2.462 -2.229 1.770
C -1.404 -2.479 1.727
H 0.569 -1.929 1.359
H -1.822 1.054 0.795
C -1.057 0.860 -1.642
H 3.052 -0.225 -2.656
C -0.482 -0.131 1.974
H 2.597 -1.063 0.812
H -1.688 1.698 -1.336
H 1.044 3.432 2.362
O 0.801 2.513 2.225
C -0.416 -1.485 1.220
C 2.027 -0.426 -2.336
C 2.732 -0.002 0.596
H 0.456 0.043 2.498
C -1.929 -0.332 -2.075
Si 1.635 0.577 -0.801
B -0.192 2.390 1.299
H 1.376 2.780 -1.946
O -0.666 3.549 0.745
C -0.605 -1.140 -0.268
H 3.054 2.447 -1.530
H -2.896 -0.025 -2.471
SMILES: C[Si](C)(C)[C@@]12CCC[C@@H]1[C@H](/C=N/O)C[C@H]2B(O)O